## Bonds broken and formed, calculated (gas phase, 298.15 K, bond dissociation enthalpies in kJ/mol, from a machine-learned potential, ±2 kJ/mol)

COc1cc(O)ccn1 + hydrogen ([H][H]) → water (O) + 2-methoxypyridine (COc1ccccn1)
Broken: O-C in COc1cc(O)ccn1 472.6, H-H in hydrogen ([H][H]) 435.4
Formed: O-H in water (O) 496.4, C-H in 2-methoxypyridine (COc1ccccn1) 469.9
ΔH = 908.0 - 966.3 = -58.3 kJ/mol

COc1cc([N+](=O)[O-])ccn1 + ammonia (N) → Nc1cc([N+](=O)[O-])ccn1 + methanol (CO)
Broken: C-O in COc1cc([N+](=O)[O-])ccn1 442.2, N-H in ammonia (N) 448.6
Formed: C-N in Nc1cc([N+](=O)[O-])ccn1 447.8, O-H in methanol (CO) 438.1
ΔH = 890.8 - 885.9 = 4.9 kJ/mol

COc1ccnc(C(C)(C)C)c1 + hydrogen chloride (Cl) → COc1ccnc(C(C)(C)Cl)c1 + methane (C)
Broken: C-C in COc1ccnc(C(C)(C)C)c1 319.8, Cl-H in hydrogen chloride (Cl) 431.1
Formed: C-Cl in COc1ccnc(C(C)(C)Cl)c1 306.3, C-H in methane (C) 438.0
ΔH = 750.9 - 744.3 = 6.6 kJ/mol